Conformers, calculated (isolated molecules, atoms numbered as in the SMILES, hydrogens last, from a machine-learned potential, ±0.1 kcal/mol)

N#CCC(=N)C=O:

conformer,shape,ΔE (kcal/mol)
1,C2-C3-C4-N5 0°; C3-C4-C6-O7 0°,0.00
2,C2-C3-C4-N5 -103°; C3-C4-C6-O7 5°,3.07
3,C2-C3-C4-N5 -128°; C3-C4-C6-O7 179°,3.79

N#CCC(=N)CO:

conformer,shape,ΔE (kcal/mol)
1,C2-C3-C4-N5 -137°; C3-C4-C6-O7 174°; C4-C6-O7-H13 170°; hydrogen bond N5-H···O7 2.15 Å,0.00
2,C2-C3-C4-N5 134°; C3-C4-C6-O7 -175°; C4-C6-O7-H13 -2°; hydrogen bond O7-H···N5 2.02 Å,0.14
3,C2-C3-C4-N5 -132°; C3-C4-C6-O7 174°; C4-C6-O7-H13 -81°; hydrogen bond N5-H···O7 2.26 Å,0.43
4,C2-C3-C4-N5 -136°; C3-C4-C6-O7 34°; C4-C6-O7-H13 -94°,1.04

N#CCC(=N)Cc1ccco1:

conformer,shape,ΔE (kcal/mol)
1,C2-C3-C4-N5 -132°; C3-C4-C6-C7 51°; C4-C6-C7-C8 -110°,0.00
2,C2-C3-C4-N5 -131°; C3-C4-C6-C7 48°; C4-C6-C7-C8 -112°,1.10
3,C2-C3-C4-N5 125°; C3-C4-C6-C7 -64°; C4-C6-C7-C8 -101°,1.41
4,C2-C3-C4-N5 -132°; C3-C4-C6-C7 -115°; C4-C6-C7-C8 98°,1.87